## Computed enthalpies of isomers (gas phase, 298.15 K, machine-learned potential, ±0.011 eV)

### C12H10N2O3

| isomer | enthalpy above the lowest of these (eV) |
| --- | --- |
| C#CC/C=N\C(=O)Cc1ccc([N+](=O)[O-])cc1 | 0.012 |
| C#CC/C=N/C(=O)Cc1ccc([N+](=O)[O-])cc1 | 0.000 |

### C8H10N4

| isomer | enthalpy above the lowest of these (eV) |
| --- | --- |
| c1cc2c(nn1)C[C@H]1NCN[C@H]21 | 0.713 |
| c1cc2c(nn1)C[C@H]1NCN[C@@H]21 | 0.000 |

### C10H22N4O2

| isomer | enthalpy above the lowest of these (eV) |
| --- | --- |
| CCN(CN)[C@H]1[C@@H](C=O)CN[C@H]1OCCN | 0.085 |
| CCN(CN)[C@@H]1[C@H](OCCN)NC[C@H]1C=O | 0.062 |
| CCN(CN)[C@H]1[C@H](OCCN)NC[C@H]1C=O | 0.032 |
| CCN(CN)[C@H]1[C@H](C=O)CN[C@@H]1OCCN | 0.000 |